## Computed deprotonation enthalpies (isolated molecules, 298.15 K, from a machine-learned potential, ±2 kJ/mol)

### CS(=O)(=O)C=CCS

ion formed: atom, deprotonation enthalpy (kJ/mol)
- CS(=O)(=O)C=CC[S-]: S, 1410
- [CH2-]S(=O)(=O)C=CCS: C, 1509

### CS(=O)(=O)C=CCS(C)(=O)=O

- CS(=O)(=O)C=C[CH-]S(C)(=O)=O: C, 1382
- [CH2-]S(=O)(=O)C=CCS(C)(=O)=O: C, 1467
- [CH2-]S(=O)(=O)CC=CS(C)(=O)=O: C, 1477

### CS(=O)(=O)CC=CC#N

- CS(=O)(=O)[CH-]C=CC#N: C, 1395
- [CH2-]S(=O)(=O)CC=CC#N: C, 1491